Geometry (calculated, gas phase, Å, at the energy minimum):

OC/C=C/C=C\c1ccncc1, C10H11NO:

23
OC/C=C/C=C\c1ccncc1 C10H11NO
H -3.1078 2.4926 -1.9642
H -0.5700 1.8958 1.9326
N 1.7955 -3.4932 -0.1640
H -1.7501 1.4995 -2.5020
C -0.3261 1.0676 1.2771
H 2.8411 -1.1099 1.9715
H -0.4958 0.4397 -0.8094
C -2.0262 2.3776 -1.9115
H 0.7849 0.1872 2.8036
C -0.8049 1.1872 -0.0883
C -1.5795 2.2030 -0.4978
H -0.0724 -3.6211 -1.0100
H -1.8812 2.9705 0.2074
C 2.5714 -2.7892 0.6652
H -0.5422 3.5203 -2.4183
C 0.4291 0.0765 1.7860
C 0.5551 -3.0355 -0.3503
C 2.1610 -1.6330 1.3131
H 3.5720 -3.1722 0.8191
H -0.9770 -1.5996 0.0796
O -1.4981 3.5681 -2.4857
C 0.8712 -1.1435 1.0971
C 0.0502 -1.8883 0.2491

Rotational constants (GHz): 2.027, 0.381, 0.346

OC/C=C\C=C/c1ccncc1, C10H11NO:

23
OC/C=C\C=C/c1ccncc1 C10H11NO
H -0.2741 3.0506 -1.9603
C -0.7279 -1.5525 0.3460
H 2.1130 -3.3651 0.6817
C 0.5981 -1.9421 0.1501
N 0.3647 -3.7901 1.6735
H 1.0405 0.5886 0.5792
H -2.5322 -2.0984 1.3935
H -1.3672 1.5048 -1.1397
C -1.4935 -2.3379 1.2105
C -1.3409 -0.4060 -0.3376
H 0.1577 4.6056 -0.2082
C 1.1907 2.3231 -0.5608
C -0.7678 0.7847 -0.5981
H 1.3961 3.3749 -2.4000
H -2.3719 -0.5451 -0.6402
C -0.9082 -3.4231 1.8469
H 2.1548 2.5513 -0.1219
C 0.7042 3.3217 -1.5602
O 0.6811 4.6349 -1.0118
H 1.2341 -1.4099 -0.5421
H -1.4891 -4.0312 2.5284
C 1.0876 -3.0509 0.8289
C 0.5504 1.2121 -0.1576

Rotational constants (GHz): 3.018, 0.351, 0.327

OC/C=C\C=C\c1ccncc1, C10H11NO:

23
OC/C=C\C=C\c1ccncc1 C10H11NO
H -3.3995 2.7441 -1.0574
H 3.3809 -0.7048 0.9907
C -1.3338 2.5899 -1.5509
C 1.2431 -0.9411 0.8672
H -0.8249 -1.5790 0.9828
C -0.1234 0.7886 -0.3180
C 2.5325 -1.3319 1.2302
H -2.5941 1.1739 -3.2338
H 1.9421 0.9080 -0.0143
N 1.7357 -3.3651 2.2318
C 0.4996 -2.9858 1.8869
C 0.2042 -1.8084 1.2184
C 1.0463 0.3185 0.1516
C -0.2165 2.0406 -1.0427
O -3.2220 1.7482 -2.7904
C -2.7127 2.0170 -1.4881
C 2.7246 -2.5340 1.8994
H 3.7220 -2.8446 2.1825
H -1.0283 0.2149 -0.1671
H -2.7503 1.1212 -0.8663
H -0.2971 -3.6641 2.1635
H 0.7196 2.5695 -1.1837
H -1.2482 3.5242 -2.0923

Rotational constants (GHz): 2.703, 0.331, 0.301

C[C@H](c1cccnc1)c1nccc(OC(F)(F)F)n1, C12H10F3N3O:

29
C[C@H](c1cccnc1)c1nccc(OC(F)(F)F)n1 C12H10F3N3O
H -1.2146 2.5347 2.2149
C -2.9991 -1.0291 -0.8428
C -2.2487 -2.0933 -1.2966
C -0.3121 1.9371 2.2748
N 0.2274 1.8117 3.4897
C -0.8829 -1.8489 -1.3838
H -4.0727 -1.1136 -0.7425
C 1.2365 -2.7388 -1.9467
H 1.2345 1.3575 -1.4961
H -0.0992 2.2560 -2.2173
C -1.1456 0.2560 -0.6251
O -0.1148 -2.8905 -1.8332
H 1.7966 0.1065 0.3822
C 0.4446 2.0766 -1.2904
H 1.7596 0.9798 4.5776
N -2.4633 0.1524 -0.5014
H 2.8330 -0.1367 2.6376
C -0.4974 1.5521 -0.2080
C 1.9368 0.4507 2.4995
N -0.3213 -0.7103 -1.0668
H -2.6746 -3.0450 -1.5689
H -1.3110 2.2596 -0.0538
C 1.3631 0.5927 1.2450
C 0.2052 1.3573 1.1182
C 1.3356 1.0753 3.5864
F 1.7009 -3.8956 -2.3831
H 0.8980 3.0115 -0.9662
F 1.5693 -1.7984 -2.8168
F 1.8162 -2.4672 -0.7864

Rotational constants (GHz): 0.575, 0.265, 0.219

CC(=O)O/C=C\[C@H]1C[C@H]1CN, C8H13NO2:

24
CC(=O)O/C=C\[C@H]1C[C@H]1CN C8H13NO2
O -0.5360 -0.1208 3.9464
H -1.6524 2.5338 2.8151
H -1.1352 2.3075 4.5047
C 0.6874 -0.7844 0.1997
C 0.8132 0.2706 -0.8186
N -1.6724 -1.2895 -2.2191
H -0.0904 0.8887 -2.7252
H 0.6638 1.2744 -0.4504
H 0.0159 2.8585 3.2607
H -1.7312 -1.2180 -1.2108
H 0.9579 -1.7980 -0.0637
H 0.1927 -1.3718 2.1971
C -0.2697 -1.2812 -2.6259
H -0.2298 -1.3972 -3.7101
H -2.1157 -2.1597 -2.4805
H 2.3707 0.9826 -2.2492
C 1.8180 0.1101 -1.9371
H 2.3782 -0.8146 -1.9531
O -0.0881 0.6683 1.8766
C -0.8396 2.2186 3.4660
C -0.4849 0.7943 3.1718
C 0.2720 -0.5986 1.4510
C 0.3576 0.0290 -2.2460
H 0.3181 -2.1026 -2.1995

Rotational constants (GHz): 2.185, 0.467, 0.442

C=C[C@H](S/C=C/P(C)C)C1CC1, C10H17PS:

29
C=C[C@H](S/C=C/P(C)C)C1CC1 C10H17PS
C 3.9075 -1.0545 -0.4399
C -2.0732 3.1303 1.0252
C 1.1935 -1.1451 -1.0294
H -2.9839 1.3356 -0.7810
H -0.2713 3.7626 -0.1172
H 1.4328 -0.9713 -2.0770
H 3.5462 -4.0336 -0.5706
H 2.8837 -3.2541 -2.0203
H -3.1455 3.1736 0.9009
H -3.0727 -0.9467 2.6502
H 4.0304 -0.9991 -1.5227
H -3.4275 -0.8905 0.2544
C 2.6883 -3.4961 -0.9745
H -1.7061 3.5543 1.9473
C -2.8002 -0.1444 0.7277
H 1.8190 -4.1488 -0.9172
H -0.5082 1.5672 1.0139
H 3.8558 -0.0447 -0.0360
C -2.1866 0.8588 -0.2026
C 0.0139 -0.7408 -0.5405
H 4.7791 -1.5484 -0.0110
P 2.3930 -1.9851 0.0328
S -1.2355 -0.0043 -1.5117
H -1.7170 3.3884 -1.1569
C -2.6048 -0.1838 2.0453
C -1.3688 1.9264 0.4651
H -0.2372 -0.9052 0.5028
C -1.2189 3.2554 -0.2075
H -1.9857 0.5438 2.5505

Rotational constants (GHz): 1.180, 0.313, 0.297